Computed proton affinities (gas phase, 298.15 K, ±2 kJ/mol):

CN(C)CN(C)C(=O)CC(F)(F)F:

ion formed: atom, proton affinity (kJ/mol)
- CN(C[NH+](C)C)C(=O)CC(F)(F)F: N, 964

CC(=O)Nc1cccc([N+](=O)[O-])c1F:

- CC(=[OH+])Nc1cccc([N+](=O)[O-])c1F: O, 847

Oc1n[nH]nc1F:

- Oc1[nH+][nH]nc1F: N, 806
- Oc1n[nH][nH+]c1F: N, 794
- [OH2+]c1n[nH]nc1F: O, 666

CN(C)CCCCCC(C)(C)C:

- C[NH+](C)CCCCCC(C)(C)C: N, 973

O=C(Nc1ccccc1)c1cc[nH]c1:

- [OH+]=C(Nc1ccccc1)c1cc[nH]c1: O, 932

O=C(O)CCCOP(=O)(O)O:

- O=C(O)CCCOP(O)(O)=[OH+]: O, 905